**Calculated electron affinities of radicals (gas phase, 298.15 K, machine-learned potential, ±1.9 kJ/mol)**

radical,anion,electron affinity (kJ/mol)
CC1CCN([O])CC1,CC1CCN([O-])CC1,55.8